# Conformers, calculated (gas phase, atoms numbered as in the SMILES, hydrogens last, ±0.4 kJ/mol)

## NCC/C=C/C=O

conformer	shape	relative energy (kJ/mol)
1	H8-N1-C2-C3 -63°; N1-C2-C3-C4 67°; C2-C3-C4-C5 -115°; C4-C5-C6-O7 -180°	0.00
2	H8-N1-C2-C3 63°; N1-C2-C3-C4 65°; C2-C3-C4-C5 -113°; C4-C5-C6-O7 -180°	0.48
3	H8-N1-C2-C3 176°; N1-C2-C3-C4 -177°; C2-C3-C4-C5 -116°; C4-C5-C6-O7 -179°	2.15
4	H8-N1-C2-C3 -76°; N1-C2-C3-C4 60°; C2-C3-C4-C5 112°; C4-C5-C6-O7 178°	2.40
5	H8-N1-C2-C3 65°; N1-C2-C3-C4 -70°; C2-C3-C4-C5 -12°; C4-C5-C6-O7 180°	2.65

16
NCC/C=C/C=O conformer 1, 0.00 kJ/mol
N 0.40 -1.84 1.02
C -0.95 -1.51 0.58
C -1.14 0.00 0.57
C -0.30 0.65 -0.47
C 0.72 1.49 -0.24
C 1.50 2.05 -1.35
O 2.43 2.81 -1.22
H 1.08 -1.47 0.36
H 0.54 -2.84 1.05
H -1.20 -1.91 -0.41
H -1.65 -1.95 1.29
H -2.19 0.22 0.36
H -0.89 0.40 1.55
H -0.51 0.39 -1.51
H 0.99 1.80 0.76
H 1.18 1.71 -2.36

16
NCC/C=C/C=O conformer 2, 0.48 kJ/mol
N -1.94 -1.12 0.25
C -1.55 -0.50 -1.01
C -0.58 0.69 -0.88
C 0.74 0.27 -0.34
C 1.24 0.62 0.85
C 2.54 0.10 1.29
O 3.05 0.37 2.36
H -2.44 -0.47 0.83
H -1.13 -1.42 0.77
H -1.09 -1.26 -1.64
H -2.45 -0.17 -1.51
H -1.02 1.46 -0.24
H -0.44 1.13 -1.88
H 1.32 -0.41 -0.96
H 0.72 1.29 1.52
H 3.04 -0.57 0.58

16
NCC/C=C/C=O conformer 3, 2.15 kJ/mol
N 2.55 0.57 1.30
C 1.46 -0.22 0.73
C 0.23 0.67 0.53
C -0.93 -0.11 0.03
C -1.53 0.06 -1.15
C -2.66 -0.79 -1.55
O -3.24 -0.70 -2.61
H 3.35 -0.02 1.49
H 2.86 1.27 0.64
H 1.71 -0.70 -0.22
H 1.22 -1.01 1.44
H -0.01 1.13 1.49
H 0.47 1.47 -0.17
H -1.31 -0.90 0.68
H -1.21 0.82 -1.86
H -2.96 -1.54 -0.80

16
NCC/C=C/C=O conformer 4, 2.40 kJ/mol
N 2.13 -0.63 0.80
C 1.68 -0.37 -0.57
C 0.26 -0.88 -0.78
C -0.72 -0.20 0.13
C -1.67 0.64 -0.26
C -2.56 1.28 0.72
O -3.43 2.07 0.45
H 1.71 0.04 1.44
H 3.13 -0.51 0.87
H 1.73 0.68 -0.85
H 2.35 -0.92 -1.24
H 0.25 -1.95 -0.58
H -0.03 -0.71 -1.81
H -0.62 -0.41 1.20
H -1.83 0.89 -1.30
H -2.37 0.98 1.77

## NCC/C=C\C=O

conformer	shape	relative energy (kJ/mol)
1	H8-N1-C2-C3 -69°; N1-C2-C3-C4 66°; C2-C3-C4-C5 -103°; C4-C5-C6-O7 -180°	0.00
2	H8-N1-C2-C3 -72°; N1-C2-C3-C4 -64°; C2-C3-C4-C5 -132°; C4-C5-C6-O7 180°	3.16
3	H8-N1-C2-C3 51°; N1-C2-C3-C4 63°; C2-C3-C4-C5 -101°; C4-C5-C6-O7 18°	3.92
4	H8-N1-C2-C3 -66°; N1-C2-C3-C4 -174°; C2-C3-C4-C5 -113°; C4-C5-C6-O7 179°	4.27
5	H8-N1-C2-C3 168°; N1-C2-C3-C4 59°; C2-C3-C4-C5 103°; C4-C5-C6-O7 -178°	4.52

16
NCC/C=C\C=O conformer 1, 0.00 kJ/mol
N 0.09 1.80 -0.43
C -1.14 1.26 0.15
C -1.14 -0.26 0.02
C -0.06 -0.87 0.86
C 1.11 -1.36 0.45
C 1.56 -1.42 -0.95
O 2.63 -1.88 -1.27
H 0.88 1.54 0.14
H 0.06 2.81 -0.46
H -1.30 1.54 1.19
H -1.98 1.66 -0.42
H -2.11 -0.64 0.37
H -1.04 -0.53 -1.03
H -0.25 -0.87 1.93
H 1.82 -1.76 1.17
H 0.88 -1.01 -1.71

16
NCC/C=C\C=O conformer 2, 3.16 kJ/mol
N -0.08 -2.34 -0.83
C 0.07 -1.61 0.43
C -0.59 -0.24 0.33
C 0.08 0.62 -0.70
C 0.48 1.89 -0.56
C 0.31 2.71 0.64
O 0.69 3.85 0.72
H -1.04 -2.64 -0.94
H 0.48 -3.18 -0.83
H -0.34 -2.14 1.30
H 1.14 -1.48 0.62
H -0.61 0.22 1.31
H -1.64 -0.39 0.03
H 0.26 0.12 -1.64
H 0.98 2.39 -1.38
H -0.19 2.24 1.50

16
NCC/C=C\C=O conformer 3, 3.92 kJ/mol
N 1.49 -1.11 -0.78
C 0.71 -0.21 -1.61
C -0.58 0.34 -0.97
C -0.29 1.16 0.24
C -0.40 0.79 1.53
C -0.88 -0.51 2.02
O -0.96 -1.53 1.36
H 0.89 -1.84 -0.41
H 1.84 -0.62 0.04
H 0.44 -0.73 -2.52
H 1.35 0.63 -1.90
H -1.23 -0.50 -0.72
H -1.09 0.96 -1.71
H 0.06 2.17 0.05
H -0.16 1.51 2.30
H -1.17 -0.52 3.08

16
NCC/C=C\C=O conformer 4, 4.27 kJ/mol
N 1.05 2.45 0.44
C 0.91 1.20 -0.31
C 0.43 0.09 0.62
C 0.41 -1.23 -0.08
C -0.66 -1.97 -0.41
C -2.05 -1.61 -0.12
O -2.99 -2.31 -0.44
H 0.15 2.77 0.75
H 1.43 3.18 -0.15
H 1.89 0.94 -0.72
H 0.22 1.27 -1.16
H -0.54 0.36 1.02
H 1.12 0.04 1.46
H 1.38 -1.61 -0.37
H -0.53 -2.91 -0.93
H -2.23 -0.66 0.41

## O=C(CCl)NCCl

conformer	shape	relative energy (kJ/mol)
1	O1-C2-C3-Cl4 178°; O1-C2-N5-C6 -7°; C2-N5-C6-Cl7 -91°	0.00
2	O1-C2-C3-Cl4 111°; O1-C2-N5-C6 166°; C2-N5-C6-Cl7 -76°	14.87
3	O1-C2-C3-Cl4 -111°; O1-C2-N5-C6 170°; C2-N5-C6-Cl7 -97°	23.21
4	O1-C2-C3-Cl4 1°; O1-C2-N5-C6 166°; C2-N5-C6-Cl7 -74°	23.68

12
O=C(CCl)NCCl conformer 1, 0.00 kJ/mol
O -1.41 0.74 0.75
C -0.37 0.13 0.61
C 0.18 -0.63 1.80
Cl 1.69 -1.54 1.51
N 0.36 0.12 -0.54
C -0.15 0.73 -1.72
Cl -1.07 -0.42 -2.75
H 0.37 0.08 2.60
H -0.57 -1.34 2.12
H 1.15 -0.49 -0.60
H -0.84 1.52 -1.44
H 0.66 1.11 -2.33

12
O=C(CCl)NCCl conformer 2, 14.87 kJ/mol
O -0.10 -2.29 0.48
C 0.06 -1.11 0.23
C 1.24 -0.35 0.79
Cl 2.40 0.09 -0.50
N -0.81 -0.42 -0.58
C -0.86 0.98 -0.71
Cl -1.65 1.81 0.71
H 0.93 0.57 1.28
H 1.75 -1.00 1.49
H -1.63 -0.95 -0.82
H 0.13 1.41 -0.79
H -1.46 1.25 -1.57

12
O=C(CCl)NCCl conformer 3, 23.21 kJ/mol
O -0.50 2.25 -0.41
C -0.38 1.07 -0.16
C -1.18 0.42 0.95
Cl -0.15 -0.05 2.32
N 0.44 0.27 -0.92
C 0.84 -1.06 -0.65
Cl 2.47 -1.16 0.11
H -1.89 1.16 1.30
H -1.70 -0.47 0.61
H 0.97 0.78 -1.60
H 0.15 -1.55 0.03
H 0.92 -1.63 -1.57

12
O=C(CCl)NCCl conformer 4, 23.68 kJ/mol
O 0.34 -1.95 -1.18
C 0.25 -0.88 -0.63
C 1.44 -0.06 -0.15
Cl 2.97 -0.85 -0.53
N -0.98 -0.29 -0.42
C -1.22 0.80 0.44
Cl -1.19 0.38 2.21
H 1.44 0.91 -0.63
H 1.38 0.08 0.93
H -1.75 -0.92 -0.60
H -0.48 1.58 0.31
H -2.21 1.20 0.25

## N[C@H](CCCl)[N+](=O)[O-]

conformer	shape	relative energy (kJ/mol)
1	H9-N1-C2-C3 66°; N1-C2-C3-C4 65°; C2-C3-C4-Cl5 66°; N1-C2-N6-O7 -156°	0.00
2	H9-N1-C2-C3 62°; N1-C2-C3-C4 66°; C2-C3-C4-Cl5 -179°; N1-C2-N6-O7 -156°	4.17
3	H9-N1-C2-C3 61°; N1-C2-C3-C4 -179°; C2-C3-C4-Cl5 -176°; N1-C2-N6-O7 40°	5.46
4	H9-N1-C2-C3 55°; N1-C2-C3-C4 -72°; C2-C3-C4-Cl5 72°; N1-C2-N6-O7 -167°	6.34
5	H9-N1-C2-C3 67°; N1-C2-C3-C4 -57°; C2-C3-C4-Cl5 180°; N1-C2-N6-O7 -159°	7.25

15
N[C@H](CCCl)[N+](=O)[O-] conformer 1, 0.00 kJ/mol
N -0.20 -1.41 -0.79
C 0.01 -0.58 0.34
C 0.20 0.87 -0.05
C -1.04 1.46 -0.68
Cl -2.38 1.55 0.50
N 1.27 -0.96 1.14
O 1.29 -0.64 2.31
O 2.18 -1.51 0.54
H 0.63 -1.44 -1.37
H -0.44 -2.35 -0.53
H -0.79 -0.69 1.06
H 0.48 1.45 0.83
H 1.02 0.94 -0.77
H -1.39 0.85 -1.51
H -0.86 2.48 -1.02

15
N[C@H](CCCl)[N+](=O)[O-] conformer 2, 4.17 kJ/mol
N -1.45 -0.14 -0.77
C -0.62 0.11 0.35
C 0.85 -0.11 0.03
C 1.33 0.91 -0.98
Cl 3.05 0.63 -1.36
N -0.93 -0.81 1.55
O -0.61 -0.39 2.65
O -1.44 -1.89 1.32
H -1.38 -1.10 -1.06
H -2.42 0.06 -0.57
H -0.80 1.11 0.75
H 0.98 -1.12 -0.36
H 1.43 -0.03 0.95
H 0.77 0.84 -1.91
H 1.25 1.92 -0.59

15
N[C@H](CCCl)[N+](=O)[O-] conformer 3, 5.46 kJ/mol
N -1.71 0.36 1.09
C -0.80 -0.19 0.16
C 0.64 -0.06 0.65
C 1.67 -0.63 -0.31
Cl 3.29 -0.52 0.43
N -0.85 0.50 -1.22
O -0.98 1.72 -1.22
O -0.73 -0.20 -2.20
H -1.53 1.35 1.23
H -2.67 0.25 0.80
H -1.06 -1.22 -0.08
H 0.85 0.99 0.85
H 0.69 -0.60 1.60
H 1.48 -1.67 -0.53
H 1.71 -0.07 -1.24

15
N[C@H](CCCl)[N+](=O)[O-] conformer 4, 6.34 kJ/mol
N 1.03 1.42 -0.38
C -0.26 0.90 -0.20
C -0.42 -0.03 1.00
C 0.21 -1.40 0.87
Cl 2.00 -1.37 0.96
N -0.79 0.10 -1.43
O -1.98 -0.16 -1.43
O 0.01 -0.24 -2.28
H 1.74 0.70 -0.44
H 1.10 2.01 -1.19
H -0.99 1.71 -0.13
H -0.02 0.49 1.87
H -1.49 -0.19 1.15
H -0.04 -1.89 -0.07
H -0.11 -2.04 1.69

## OC(=S)CCCl

conformer	shape	relative energy (kJ/mol)
1	H7-O1-C2-S3 1°; O1-C2-C4-C5 -153°; C2-C4-C5-Cl6 71°	0.00
2	H7-O1-C2-S3 -1°; O1-C2-C4-C5 -50°; C2-C4-C5-Cl6 -63°	1.43
3	H7-O1-C2-S3 0°; O1-C2-C4-C5 -76°; C2-C4-C5-Cl6 179°	1.99
4	H7-O1-C2-S3 -175°; O1-C2-C4-C5 -60°; C2-C4-C5-Cl6 74°	19.35
5	H7-O1-C2-S3 -180°; O1-C2-C4-C5 179°; C2-C4-C5-Cl6 -180°	21.56

11
OC(=S)CCCl conformer 1, 0.00 kJ/mol
O -2.05 -0.07 0.77
C -1.09 0.20 -0.12
S -1.28 1.22 -1.37
C 0.14 -0.60 0.20
C 1.44 0.03 -0.25
Cl 1.83 1.45 0.75
H -2.83 0.44 0.50
H 0.17 -0.81 1.27
H 0.03 -1.56 -0.31
H 2.26 -0.67 -0.14
H 1.38 0.37 -1.28

11
OC(=S)CCCl conformer 2, 1.43 kJ/mol
O -1.41 -0.20 -1.02
C -0.55 0.77 -0.68
S -0.89 2.35 -0.83
C 0.74 0.19 -0.19
C 0.55 -0.88 0.87
Cl -0.23 -0.21 2.33
H -2.22 0.23 -1.33
H 1.37 0.99 0.18
H 1.24 -0.27 -1.04
H -0.09 -1.68 0.51
H 1.50 -1.29 1.18

11
OC(=S)CCCl conformer 3, 1.99 kJ/mol
O 0.99 1.62 -0.17
C 0.92 0.38 -0.66
S 2.20 -0.42 -1.25
C -0.47 -0.17 -0.53
C -0.72 -0.57 0.92
Cl -2.38 -1.20 1.11
H 1.91 1.91 -0.24
H -1.19 0.59 -0.82
H -0.58 -1.04 -1.17
H -0.04 -1.36 1.23
H -0.62 0.28 1.59

11
OC(=S)CCCl conformer 4, 19.35 kJ/mol
O -0.91 1.12 1.31
C -0.85 -0.18 1.02
S -1.98 -1.21 1.55
C 0.34 -0.62 0.19
C 0.44 0.05 -1.17
Cl 0.99 1.76 -1.05
H -0.21 1.60 0.85
H 1.26 -0.43 0.75
H 0.25 -1.69 0.03
H 1.18 -0.45 -1.78
H -0.51 0.06 -1.69

## C#C[C@H]1CCC[C@](CC)(C(=O)Nc2cnc(N(C)C)cn2)OC1

conformer	shape	relative energy (kJ/mol)
1	C6-C7-C8-C9 -54°; C6-C7-C10-O11 48°; C7-C10-N12-C13 179°; C10-N12-C13-C14 8°; N15-C16-N17-C18 -18°	0.00
2	C6-C7-C8-C9 -57°; C6-C7-C10-O11 37°; C7-C10-N12-C13 -179°; C10-N12-C13-C14 6°; N15-C16-N17-C18 -164°	3.05
3	C6-C7-C8-C9 -180°; C6-C7-C10-O11 -120°; C7-C10-N12-C13 -178°; C10-N12-C13-C14 -3°; N15-C16-N17-C18 165°	8.92
4	C6-C7-C8-C9 -72°; C6-C7-C10-O11 14°; C7-C10-N12-C13 -178°; C10-N12-C13-C14 2°; N15-C16-N17-C18 18°	9.24
5	C6-C7-C8-C9 -70°; C6-C7-C10-O11 -149°; C7-C10-N12-C13 172°; C10-N12-C13-C14 6°; N15-C16-N17-C18 -165°	16.14